## Enthalpies of homolysis (calculated, gas phase, 298.15 K, ±0.5 kcal/mol)

### C1CCC2SCOC2C1

bond: radicals formed | enthalpy of homolysis (kcal/mol)
C-H: [CH]1OC2CCCCC2S1 + [H] (hydrogen atom) | 90.5
C-H: C1CCC2OCS[C]2C1 + [H] (hydrogen atom) | 91.7
C-H: C1CCC2SCO[C]2C1 + [H] (hydrogen atom) | 95.2
C-H: [CH]1CCCC2OCSC12 + [H] (hydrogen atom) | 99.4
C-H: [CH]1CCC2OCSC2C1 + [H] (hydrogen atom) | 99.4
C-H: [CH]1CCCC2SCOC12 + [H] (hydrogen atom) | 99.5
C-H: [CH]1CCC2SCOC2C1 + [H] (hydrogen atom) | 99.7

### C1CCCC2CC2CC1

C-H: [CH]1CCCCCC2CC12 + [H] (hydrogen atom) | 95.9
C-H: [CH]1CCCC2CC2CC1 + [H] (hydrogen atom) | 96.2
C-H: [CH]1CCCCC2CC2C1 + [H] (hydrogen atom) | 98.2
C-H: C1CCCC2C[C]2CC1 + [H] (hydrogen atom) | 105.4
C-H: [CH]1C2CCCCCCC12 + [H] (hydrogen atom) | 108.9